## Computed conformers (isolated molecules, atoms numbered as in the SMILES, hydrogens last, from a machine-learned potential, ±0.4 kJ/mol)

### CN(C)[C@@H]1O[C@@H]1c1ccc(C(F)(F)F)cc1

conformer: shape | energy above the lowest (kJ/mol)
1: C1-N2-C4-O5 -80°; O5-C6-C7-C8 -16°; C9-C10-C11-F12 171° | 0.0
2: C1-N2-C4-O5 -80°; O5-C6-C7-C8 165°; C9-C10-C11-F12 7° | 0.0
3: C1-N2-C4-O5 155°; O5-C6-C7-C8 166°; C9-C10-C11-F12 172° | 0.2
4: C1-N2-C4-O5 49°; O5-C6-C7-C8 14°; C9-C10-C11-F12 157° | 9.5

### CN(C)[C@@H]1O[C@H]1c1ccc(C(F)(F)F)cc1

1: C1-N2-C4-O5 -79°; O5-C6-C7-C8 -165°; C9-C10-C11-F12 88° | 0.0
2: C1-N2-C4-O5 -80°; O5-C6-C7-C8 -167°; C9-C10-C11-F12 -80° | 0.0
3: C1-N2-C4-O5 49°; O5-C6-C7-C8 -165°; C9-C10-C11-F12 69° | 4.1
4: C1-N2-C4-O5 162°; O5-C6-C7-C8 -164°; C9-C10-C11-F12 -49° | 4.2

### ClCC1=C[C@@H](c2cccs2)C1

1: Cl1-C2-C3-C4 119°; C4-C5-C6-C7 -147° | 0.0
2: Cl1-C2-C3-C4 -121°; C4-C5-C6-C7 -143° | 0.6
3: Cl1-C2-C3-C4 -121°; C4-C5-C6-C7 19° | 1.5
4: Cl1-C2-C3-C4 120°; C4-C5-C6-C7 15° | 1.6
5: Cl1-C2-C3-C4 118°; C4-C5-C6-C7 154° | 6.2